A relaxed molecule, calculated positions (Å). Atoms in the order of the SMILES, hydrogens last

**C=CCC[C@@H](CF)OC(C)=O**

atom x y z
C1 1.547 -1.835 -2.649
C2 0.804 -1.350 -1.655
C3 0.148 -0.003 -1.694
C4 0.762 0.993 -0.708
C5 0.556 0.623 0.750
C6 1.212 1.623 1.666
F7 1.102 1.204 2.979
O8 -0.850 0.654 1.052
C9 -1.464 -0.526 1.280
C10 -2.908 -0.309 1.610
O11 -0.919 -1.596 1.206
H12 2.014 -2.807 -2.581
H13 1.701 -1.271 -3.561
H14 0.656 -1.939 -0.758
H15 0.232 0.408 -2.701
H16 -0.918 -0.103 -1.479
H17 1.836 1.063 -0.896
H18 0.334 1.985 -0.877
H19 0.934 -0.374 0.967
H20 0.729 2.596 1.582
H21 2.271 1.711 1.426
H22 -3.006 0.436 2.396
H23 -3.353 -1.249 1.916
H24 -3.422 0.069 0.728